## Conformers of C#C[C@H](C(=O)OCCCO)C(F)(F)Oc1nnno1 (computed, isolated molecules, atoms numbered as in the SMILES, hydrogens last, from a machine-learned potential, ±0.4 kJ/mol)

{"conformer": "1", "shape": "C2-C3-C4-O5 -42°; C3-C4-O6-C7 179°; C4-O6-C7-C8 -94°; O6-C7-C8-C9 67°; C7-C8-C9-O10 59°; hydrogen bond O10-H···O5 2.05 Å", "relative_energy_kj_per_mol": 0.0}
{"conformer": "2", "shape": "C2-C3-C4-O5 -31°; C3-C4-O6-C7 177°; C4-O6-C7-C8 -81°; O6-C7-C8-C9 -180°; C7-C8-C9-O10 -59°", "relative_energy_kj_per_mol": 0.2}
{"conformer": "3", "shape": "C2-C3-C4-O5 147°; C3-C4-O6-C7 -179°; C4-O6-C7-C8 175°; O6-C7-C8-C9 -178°; C7-C8-C9-O10 -62°", "relative_energy_kj_per_mol": 1.0}
{"conformer": "4", "shape": "C2-C3-C4-O5 -32°; C3-C4-O6-C7 176°; C4-O6-C7-C8 -85°; O6-C7-C8-C9 -62°; C7-C8-C9-O10 -176°", "relative_energy_kj_per_mol": 1.5}
{"conformer": "5", "shape": "C2-C3-C4-O5 -105°; C3-C4-O6-C7 -178°; C4-O6-C7-C8 177°; O6-C7-C8-C9 64°; C7-C8-C9-O10 59°", "relative_energy_kj_per_mol": 3.9}